Computed positions (Å), relaxed molecules. Atoms in the order of the SMILES, hydrogens last

# CC(C)(C)CC(=O)[C@H](O)[C@H]1CO1

C1: at (-1.942, -1.728, -1.103)
C2: at (-0.485, -1.346, -0.855)
C3: at (-0.024, -0.385, -1.949)
C4: at (0.378, -2.603, -0.879)
C5: at (-0.422, -0.664, 0.532)
C6: at (0.931, -0.097, 0.856)
O7: at (1.877, -0.783, 1.190)
C8: at (1.133, 1.412, 0.761)
O9: at (2.481, 1.728, 0.962)
C10: at (0.291, 2.124, 1.796)
C11: at (-0.213, 3.465, 1.527)
O12: at (-1.082, 2.326, 1.462)
H13: at (-2.581, -0.844, -1.117)
H14: at (-2.307, -2.399, -0.324)
H15: at (-2.042, -2.237, -2.062)
H16: at (1.030, -0.126, -1.839)
H17: at (-0.147, -0.849, -2.929)
H18: at (-0.610, 0.537, -1.937)
H19: at (0.050, -3.313, -0.118)
H20: at (0.300, -3.087, -1.853)
H21: at (1.427, -2.375, -0.691)
H22: at (-1.164, 0.133, 0.572)
H23: at (-0.663, -1.406, 1.296)
H24: at (0.797, 1.742, -0.228)
H25: at (2.911, 0.886, 1.176)
H26: at (0.475, 1.833, 2.825)
H27: at (-0.409, 4.136, 2.352)
H28: at (0.007, 3.924, 0.572)

Double bond: C6=O7

Angles: C1–C2–C3 109°, C1–C2–C4 109°, C1–C2–C5 107°, C3–C2–C4 110°, C3–C2–C5 111°, C4–C2–C5 111°, C2–C5–C6 113°, C5–C6–O7 123°, C5–C6–C8 119°, O7–C6–C8 118°, C6–C8–O9 110°, C6–C8–C10 110°, O9–C8–C10 109°, C8–C10–C11 120°, C8–C10–O12 116°, C11–C10–O12 60°, C10–C11–O12 59°, C10–O12–C11 61°

# C=C/C=C\C=C\[C@H]1CO1

C1: at (-2.091, 0.746, 3.516)
C2: at (-1.412, 0.461, 2.396)
C3: at (-0.390, 1.335, 1.855)
C4: at (0.337, 1.118, 0.739)
C5: at (0.238, -0.032, -0.136)
C6: at (0.989, -0.176, -1.238)
C7: at (0.877, -1.330, -2.140)
C8: at (1.196, -1.212, -3.566)
O9: at (2.111, -1.839, -2.672)
H10: at (-2.849, 0.082, 3.901)
H11: at (-1.895, 1.656, 4.068)
H12: at (-1.635, -0.459, 1.871)
H13: at (-0.203, 2.245, 2.414)
H14: at (1.070, 1.865, 0.456)
H15: at (-0.477, -0.808, 0.107)
H16: at (1.724, 0.575, -1.506)
H17: at (0.175, -2.102, -1.842)
H18: at (0.716, -1.875, -4.274)
H19: at (1.519, -0.252, -3.952)

Double bonds: C1=C2, C3=C4, C5=C6

Angles: C1–C2–C3 123°, C2–C3–C4 126°, C3–C4–C5 126°, C4–C5–C6 123°, C5–C6–C7 123°, C6–C7–C8 121°, C6–C7–O9 116°, C8–C7–O9 59°, C7–C8–O9 60°, C7–O9–C8 62°

# C/C=C\C(=O)CCCO

C1: at (-2.293, 2.436, -0.857)
C2: at (-0.856, 2.422, -1.263)
C3: at (0.100, 1.565, -0.875)
C4: at (-0.083, 0.428, 0.058)
O5: at (-1.179, -0.010, 0.364)
C6: at (1.195, -0.153, 0.624)
C7: at (0.984, -1.405, 1.457)
C8: at (0.621, -2.610, 0.616)
O9: at (1.702, -2.853, -0.282)
H10: at (-2.900, 1.972, -1.636)
H11: at (-2.638, 3.463, -0.748)
H12: at (-2.462, 1.883, 0.060)
H13: at (-0.551, 3.204, -1.951)
H14: at (1.107, 1.713, -1.243)
H15: at (1.665, 0.637, 1.215)
H16: at (1.879, -0.356, -0.203)
H17: at (0.188, -1.236, 2.183)
H18: at (1.899, -1.631, 2.006)
H19: at (0.463, -3.476, 1.264)
H20: at (-0.301, -2.418, 0.066)
H21: at (1.461, -3.580, -0.856)

Double bonds: C2=C3, C4=O5

Angles: C1–C2–C3 128°, C2–C3–C4 126°, C3–C4–O5 123°, C3–C4–C6 115°, O5–C4–C6 122°, C4–C6–C7 114°, C6–C7–C8 113°, C7–C8–O9 108°

# Nc1ccc(CC(=O)C[C@H](O)Br)cc1

N1: at (-0.099, 3.650, 2.397)
C2: at (-0.209, 2.329, 1.962)
C3: at (0.878, 1.459, 2.042)
C4: at (0.782, 0.165, 1.546)
C5: at (-0.392, -0.297, 0.959)
C6: at (-0.493, -1.679, 0.364)
C7: at (-0.512, -1.615, -1.142)
O8: at (-1.417, -2.097, -1.797)
C9: at (0.636, -0.901, -1.830)
C10: at (1.131, -1.673, -3.038)
O11: at (0.183, -1.903, -3.987)
Br12: at (1.911, -3.396, -2.340)
C13: at (-1.477, 0.578, 0.883)
C14: at (-1.392, 1.871, 1.377)
H15: at (-0.973, 4.084, 2.641)
H16: at (0.597, 3.799, 3.109)
H17: at (1.803, 1.798, 2.492)
H18: at (1.638, -0.494, 1.622)
H19: at (0.377, -2.274, 0.652)
H20: at (-1.394, -2.198, 0.687)
H21: at (0.265, 0.068, -2.177)
H22: at (1.454, -0.718, -1.137)
H23: at (1.992, -1.206, -3.501)
H24: at (-0.639, -2.123, -3.519)
H25: at (-2.403, 0.243, 0.432)
H26: at (-2.245, 2.534, 1.306)

Double bond: C7=O8
Aromatic bonds: C2:C3, C2:C14, C3:C4, C4:C5, C5:C13, C13:C14

Angles: N1–C2–C3 121°, N1–C2–C14 121°, C3–C2–C14 119°, C2–C3–C4 120°, C3–C4–C5 121°, C4–C5–C6 122°, C4–C5–C13 118°, C6–C5–C13 120°, C5–C6–C7 111°, C6–C7–O8 122°, C6–C7–C9 118°, O8–C7–C9 120°, C7–C9–C10 112°, C9–C10–O11 114°, C9–C10–Br12 107°, O11–C10–Br12 111°, C5–C13–C14 121°, C2–C14–C13 120°

# C=C(COC)CO/C=C/Cc1ccccc1

C1: at (2.603, -2.501, 2.970)
C2: at (2.265, -1.393, 2.312)
C3: at (2.837, -0.055, 2.658)
O4: at (1.771, 0.837, 2.919)
C5: at (2.241, 2.146, 3.135)
C6: at (1.282, -1.416, 1.185)
O7: at (1.934, -0.905, 0.027)
C8: at (1.162, -0.801, -1.082)
C9: at (-0.126, -1.126, -1.221)
C10: at (-0.847, -0.937, -2.523)
C11: at (-2.001, 0.036, -2.428)
C12: at (-3.252, -0.290, -2.946)
C13: at (-4.311, 0.611, -2.879)
C14: at (-4.128, 1.855, -2.287)
C15: at (-2.883, 2.189, -1.763)
C16: at (-1.830, 1.285, -1.831)
H17: at (2.208, -3.466, 2.685)
H18: at (3.283, -2.467, 3.811)
H19: at (3.431, 0.322, 1.816)
H20: at (3.493, -0.137, 3.532)
H21: at (2.789, 2.516, 2.261)
H22: at (1.377, 2.778, 3.311)
H23: at (2.903, 2.190, 4.006)
H24: at (0.933, -2.435, 0.996)
H25: at (0.425, -0.782, 1.423)
H26: at (1.737, -0.405, -1.908)
H27: at (-0.700, -1.513, -0.391)
H28: at (-0.137, -0.583, -3.275)
H29: at (-1.231, -1.893, -2.883)
H30: at (-3.400, -1.259, -3.407)
H31: at (-5.276, 0.340, -3.283)
H32: at (-4.949, 2.556, -2.230)
H33: at (-2.735, 3.154, -1.296)
H34: at (-0.867, 1.543, -1.410)

Double bonds: C1=C2, C8=C9
Aromatic bonds: C11:C12, C11:C16, C12:C13, C13:C14, C14:C15, C15:C16

Angles: C1–C2–C3 122°, C1–C2–C6 122°, C3–C2–C6 116°, C2–C3–O4 109°, C3–O4–C5 111°, C2–C6–O7 108°, C6–O7–C8 116°, O7–C8–C9 128°, C8–C9–C10 122°, C9–C10–C11 113°, C10–C11–C12 121°, C10–C11–C16 121°, C12–C11–C16 119°, C11–C12–C13 121°, C12–C13–C14 120°, C13–C14–C15 120°, C14–C15–C16 120°, C11–C16–C15 121°

# N#C[C@](N)(CF)C(=O)O

N1: at (2.499, 1.368, -0.004)
C2: at (1.459, 0.878, -0.130)
C3: at (0.133, 0.252, -0.271)
N4: at (-0.348, 0.426, -1.621)
C5: at (-0.818, 0.965, 0.691)
F6: at (-2.042, 0.328, 0.612)
C7: at (0.264, -1.232, 0.138)
O8: at (0.098, -2.143, -0.621)
O9: at (0.589, -1.364, 1.429)
H10: at (-1.299, 0.078, -1.664)
H11: at (0.195, -0.148, -2.254)
H12: at (-0.940, 1.996, 0.371)
H13: at (-0.460, 0.906, 1.715)
H14: at (0.671, -2.310, 1.608)

Double bond: C7=O8
Triple bond: N1#C2

Angles: N1–C2–C3 179°, C2–C3–N4 110°, C2–C3–C5 108°, C2–C3–C7 108°, N4–C3–C5 109°, N4–C3–C7 113°, C5–C3–C7 110°, C3–C5–F6 107°, C3–C7–O8 123°, C3–C7–O9 112°, O8–C7–O9 125°

# CC(=O)C/C(O)=C/C1CC1

C1: at (-3.172, -0.716, -1.520)
C2: at (-1.825, -1.367, -1.431)
O3: at (-1.694, -2.551, -1.184)
C4: at (-0.600, -0.498, -1.639)
C5: at (0.311, -0.572, -0.444)
O6: at (0.732, -1.823, -0.098)
C7: at (0.727, 0.505, 0.229)
C8: at (1.633, 0.459, 1.387)
C9: at (2.680, 1.534, 1.541)
C10: at (1.498, 1.507, 2.462)
H11: at (-3.235, 0.078, -0.775)
H12: at (-3.958, -1.447, -1.356)
H13: at (-3.288, -0.247, -2.498)
H14: at (-0.076, -0.892, -2.515)
H15: at (-0.874, 0.535, -1.831)
H16: at (0.093, -2.457, -0.455)
H17: at (0.394, 1.475, -0.116)
H18: at (1.911, -0.533, 1.710)
H19: at (2.711, 2.303, 0.783)
H20: at (3.643, 1.244, 1.936)
H21: at (0.735, 2.259, 2.323)
H22: at (1.655, 1.202, 3.486)

Double bonds: C2=O3, C5=C7

Angles: C1–C2–O3 122°, C1–C2–C4 118°, O3–C2–C4 120°, C2–C4–C5 111°, C4–C5–O6 116°, C4–C5–C7 123°, O6–C5–C7 121°, C5–C7–C8 124°, C7–C8–C9 119°, C7–C8–C10 119°, C9–C8–C10 60°, C8–C9–C10 60°, C8–C10–C9 60°

# O=[N+]([O-])[C@@H]1CC[C@H](C(F)F)CC1

O1: at (-0.300, 1.977, -2.534)
N2: at (-1.252, 1.799, -1.789)
O3: at (-2.355, 2.307, -1.924)
C4: at (-1.049, 0.881, -0.619)
C5: at (0.068, 1.422, 0.259)
C6: at (0.259, 0.500, 1.462)
C7: at (0.491, -0.966, 1.083)
C8: at (1.920, -1.216, 0.659)
F9: at (2.114, -2.543, 0.430)
F10: at (2.239, -0.574, -0.499)
C11: at (-0.538, -1.459, 0.061)
C12: at (-0.731, -0.517, -1.125)
H13: at (-2.003, 0.900, -0.096)
H14: at (-0.183, 2.427, 0.601)
H15: at (0.977, 1.486, -0.335)
H16: at (-0.635, 0.548, 2.089)
H17: at (1.085, 0.865, 2.076)
H18: at (0.383, -1.569, 1.988)
H19: at (2.642, -0.901, 1.415)
H20: at (-1.493, -1.571, 0.582)
H21: at (-0.260, -2.450, -0.295)
H22: at (-1.547, -0.876, -1.751)
H23: at (0.169, -0.470, -1.736)

Double bond: O1=N2

Angles: O1–N2–O3 125°, O1–N2–C4 117°, O3–N2–C4 118°, N2–C4–C5 109°, N2–C4–C12 109°, C5–C4–C12 111°, C4–C5–C6 109°, C5–C6–C7 114°, C6–C7–C8 112°, C6–C7–C11 112°, C8–C7–C11 113°, C7–C8–F9 110°, C7–C8–F10 112°, F9–C8–F10 106°, C7–C11–C12 114°, C4–C12–C11 110°